Computed deprotonation enthalpy by substituent (isolated molecules, 298.15 K, machine-learned potential, ±0.02 eV)

| substituent | molecule | product | deprotonation enthalpy (eV) |
| --- | --- | --- | --- |
| nitro | CN(C)CNC(=O)NC[N+](=O)[O-] | CN(C)CNC(=O)N[CH-][N+](=O)[O-] | 14.926 |
| formyl | CN(C)CNC(=O)NCC=O | CN(C)CNC(=O)N[CH-]C=O | 15.044 |
| acetyl | CC(=O)CNC(=O)NCN(C)C | CC(=O)[CH-]NC(=O)NCN(C)C | 15.203 |
| carboxy | CN(C)CNC(=O)NCC(=O)O | CN(C)CNC(=O)N[CH-]C(=O)O | 15.385 |
| methylsulfonyl | CN(C)CNC(=O)NCS(C)(=O)=O | CN(C)CNC(=O)N[CH-]S(C)(=O)=O | 15.485 |
| cyano | CN(C)CNC(=O)NCC#N | CN(C)CNC(=O)N[CH-]C#N | 15.485 |
| methoxycarbonyl | COC(=O)CNC(=O)NCN(C)C | COC(=O)[CH-]NC(=O)NCN(C)C | 15.533 |
| carbamoyl | CN(C)CNC(=O)NCC(N)=O | CN(C)CNC(=O)N[CH-]C(N)=O | 15.736 |